**Reaction enthalpies from bond strengths, calculated (gas phase, 298.15 K, bond dissociation enthalpies in kJ/mol, ±2 kJ/mol)**

CCN1CC(S)CC1=O + BrBr (bromine) -> Br (hydrogen bromide) + O=C1CC(S)CN1CCBr: ΔH -47.1 kJ/mol
  broken: H-C in CCN1CC(S)CC1=O 427.0, Br-Br in BrBr (bromine) 192.5
  formed: H-Br in Br (hydrogen bromide) 364.7, C-Br in O=C1CC(S)CN1CCBr 301.9

CC(=O)NC1=CC1Cc1ccccc1 + ClCl (chlorine) -> ClCc1ccccc1 (chloromethylbenzene) + CC(=O)NC1=CC1Cl: ΔH -97.5 kJ/mol
  broken: C-C in CC(=O)NC1=CC1Cc1ccccc1 318.8, Cl-Cl in ClCl (chlorine) 242.0
  formed: C-Cl in ClCc1ccccc1 (chloromethylbenzene) 299.6, C-Cl in CC(=O)NC1=CC1Cl 358.7